# Computed bond dissociation enthalpies (isolated molecules, 298.15 K, some bonds left out, ±0.02 eV)

## O=C(O)CCC(=O)OO

{"bond": "O-O", "radicals_formed": "[O]C(=O)CCC(=O)O + hydroxyl radical, [OH]", "bond_dissociation_enthalpy_ev": 2.019}
{"bond": "C-O", "radicals_formed": "O=[C]CCC(=O)O + [O]O", "bond_dissociation_enthalpy_ev": 3.601}
{"bond": "C-C", "radicals_formed": "[CH2]C(=O)O + [CH2]C(=O)OO", "bond_dissociation_enthalpy_ev": 3.605}
{"bond": "C-C", "radicals_formed": "O=[C]O + [CH2]CC(=O)OO", "bond_dissociation_enthalpy_ev": 4.064}
{"bond": "C-H", "radicals_formed": "O=C(O)C[CH]C(=O)OO + hydrogen atom, [H]", "bond_dissociation_enthalpy_ev": 4.147}
{"bond": "C-H", "radicals_formed": "O=C(O)[CH]CC(=O)OO + hydrogen atom, [H]", "bond_dissociation_enthalpy_ev": 4.173}
{"bond": "O-H", "radicals_formed": "[O]OC(=O)CCC(=O)O + hydrogen atom, [H]", "bond_dissociation_enthalpy_ev": 4.221}
{"bond": "C-O", "radicals_formed": "O=[C]CCC(=O)OO + hydroxyl radical, [OH]", "bond_dissociation_enthalpy_ev": 4.792}
{"bond": "O-H", "radicals_formed": "[O]C(=O)CCC(=O)OO + hydrogen atom, [H]", "bond_dissociation_enthalpy_ev": 4.826}

## C=C(C)CC(=O)OOC(C)=O

{"bond": "O-O", "radicals_formed": "C=C(C)CC([O])=O + CC([O])=O", "bond_dissociation_enthalpy_ev": 1.528}
{"bond": "C-H", "radicals_formed": "C=C(C)[CH]C(=O)OOC(C)=O + hydrogen atom, [H]", "bond_dissociation_enthalpy_ev": 3.677}
{"bond": "C-O", "radicals_formed": "C=C(C)C[C]=O + CC(=O)O[O]", "bond_dissociation_enthalpy_ev": 3.701}
{"bond": "C-O", "radicals_formed": "C=C(C)CC(=O)O[O] + acetyl radical, C[C]=O", "bond_dissociation_enthalpy_ev": 3.735}
{"bond": "C-H", "radicals_formed": "[CH2]C(=C)CC(=O)OOC(C)=O + hydrogen atom, [H]", "bond_dissociation_enthalpy_ev": 3.884}
{"bond": "C-C", "radicals_formed": "C=[C]C + [CH2]C(=O)OOC(C)=O", "bond_dissociation_enthalpy_ev": 4.135}
{"bond": "C-H", "radicals_formed": "[CH2]C(=O)OOC(=O)CC(=C)C + hydrogen atom, [H]", "bond_dissociation_enthalpy_ev": 4.315}
{"bond": "C-C", "radicals_formed": "C=[C]CC(=O)OOC(C)=O + methyl radical, [CH3]", "bond_dissociation_enthalpy_ev": 4.372}
{"bond": "C-H", "radicals_formed": "[CH]=C(C)CC(=O)OOC(C)=O + hydrogen atom, [H]", "bond_dissociation_enthalpy_ev": 4.880}

## C=CCCC(=O)OOC(C)=O

{"bond": "O-O", "radicals_formed": "C=CCCC([O])=O + CC([O])=O", "bond_dissociation_enthalpy_ev": 1.543}
{"bond": "C-C", "radicals_formed": "allyl radical, [CH2]C=C + [CH2]C(=O)OOC(C)=O", "bond_dissociation_enthalpy_ev": 3.145}
{"bond": "C-O", "radicals_formed": "C=CCC[C]=O + CC(=O)O[O]", "bond_dissociation_enthalpy_ev": 3.724}
{"bond": "C-O", "radicals_formed": "C=CCCC(=O)O[O] + acetyl radical, C[C]=O", "bond_dissociation_enthalpy_ev": 3.749}
{"bond": "C-H", "radicals_formed": "C=C[CH]CC(=O)OOC(C)=O + hydrogen atom, [H]", "bond_dissociation_enthalpy_ev": 3.771}
{"bond": "C-H", "radicals_formed": "C=CC[CH]C(=O)OOC(C)=O + hydrogen atom, [H]", "bond_dissociation_enthalpy_ev": 4.129}
{"bond": "C-H", "radicals_formed": "[CH2]C(=O)OOC(=O)CCC=C + hydrogen atom, [H]", "bond_dissociation_enthalpy_ev": 4.324}
{"bond": "C-C", "radicals_formed": "vinyl radical, [CH]=C + [CH2]CC(=O)OOC(C)=O", "bond_dissociation_enthalpy_ev": 4.380}
{"bond": "C-H", "radicals_formed": "C=[C]CCC(=O)OOC(C)=O + hydrogen atom, [H]", "bond_dissociation_enthalpy_ev": 4.711}
{"bond": "C-H", "radicals_formed": "[CH]=CCCC(=O)OOC(C)=O + hydrogen atom, [H]", "bond_dissociation_enthalpy_ev": 4.816}

## CC#CCC(=O)OOC(C)=O

{"bond": "O-O", "radicals_formed": "CC#CCC([O])=O + CC([O])=O", "bond_dissociation_enthalpy_ev": 1.488}
{"bond": "C-O", "radicals_formed": "CC#CC[C]=O + CC(=O)O[O]", "bond_dissociation_enthalpy_ev": 3.670}
{"bond": "C-H", "radicals_formed": "CC#C[CH]C(=O)OOC(C)=O + hydrogen atom, [H]", "bond_dissociation_enthalpy_ev": 3.673}
{"bond": "C-O", "radicals_formed": "CC#CCC(=O)O[O] + acetyl radical, C[C]=O", "bond_dissociation_enthalpy_ev": 3.712}
{"bond": "C-H", "radicals_formed": "[CH2]C#CCC(=O)OOC(C)=O + hydrogen atom, [H]", "bond_dissociation_enthalpy_ev": 3.972}
{"bond": "C-H", "radicals_formed": "[CH2]C(=O)OOC(=O)CC#CC + hydrogen atom, [H]", "bond_dissociation_enthalpy_ev": 4.307}
{"bond": "C-C", "radicals_formed": "[C]#CC + [CH2]C(=O)OOC(C)=O", "bond_dissociation_enthalpy_ev": 5.140}
{"bond": "C-C", "radicals_formed": "methyl radical, [CH3] + [C]#CCC(=O)OOC(C)=O", "bond_dissociation_enthalpy_ev": 5.496}